## Binding of pairs of molecules (computed, isolated molecules, best geometry found, against the relaxed molecules far apart, ±0.4 kJ/mol)

| pair | interaction energy (kJ/mol) | closest contact |
| --- | --- | --- |
| Br with c1ccc2ccccc2c1 | -16.4 | H···C 2.53 Å |
| NC/C(O)=N/O with C=C | -18.1 | H···C 2.38 Å |
| O=C[O-] with O=C=O | -44.6 | O···C 2.66 Å |
| O=C(O)CCCl with CNC | -58.9 | H···N 1.67 Å |

20
Br and c1ccc2ccccc2c1, interaction energy -16.4 kJ/mol
Br -1.868 2.553 -1.641
H -1.561 1.842 -0.449
C -1.709 0.389 1.654
C -2.218 -0.603 0.784
C -1.411 -1.157 -0.175
C -0.061 -0.750 -0.312
C 0.789 -1.298 -1.305
C 2.086 -0.876 -1.424
C 2.597 0.114 -0.553
C 1.798 0.661 0.416
C 0.451 0.244 0.561
C -0.404 0.802 1.544
H -2.353 0.824 2.405
H -3.249 -0.914 0.874
H -1.799 -1.909 -0.850
H 0.392 -2.052 -1.972
H 2.725 -1.296 -2.187
H 3.622 0.440 -0.658
H 2.183 1.421 1.083
H -0.012 1.563 2.206

18
NC/C(O)=N/O and C=C, interaction energy -18.1 kJ/mol
N 3.147 -1.253 -0.617
C 2.401 -0.011 -0.457
C 1.011 -0.050 -1.002
O 0.922 -0.289 -2.321
N 0.004 0.114 -0.230
O -1.182 0.010 -0.999
H 2.669 -2.006 -0.142
H 3.190 -1.505 -1.596
H 2.949 0.784 -0.963
H 2.339 0.243 0.598
H -0.021 -0.308 -2.536
H -1.868 0.183 -0.343
C -2.671 0.031 1.892
C -2.521 1.332 1.641
H -1.816 -0.630 1.923
H -3.645 -0.400 2.076
H -3.367 2.003 1.613
H -1.541 1.752 1.461

7
O=C[O-] and O=C=O, interaction energy -44.6 kJ/mol
O 0.248 1.232 0.487
C 0.728 0.870 -0.611
O 0.598 -0.226 -1.199
H 1.361 1.631 -1.137
O -0.057 -1.598 1.377
C -0.941 -1.124 0.789
O -1.937 -0.785 0.294